## Tautomeric equilibria, calculated (isolated molecules, 298.15 K, ±0.016 eV)

tautomer A,tautomer B,ΔH (A to B) (eV),ΔG (A to B) (eV),B at equilibrium (%)
Cc1nc(CO)c[nH]1,Cc1ncc(CO)[nH]1,0.027,0.030,24
Cc1nc(CO)c[nH]1,C=C1NC=C(CO)N1,1.173,1.206,<1
NC1CCN(C(=O)O)C(=O)C1,NC1C=C(O)N(C(=O)O)CC1,0.813,0.803,<1